Electron affinities of radicals (calculated, isolated molecules, 298.15 K, machine-learned potential, ±0.6 kcal/mol)

radical: anion | electron affinity (kcal/mol)
N[C](C(=O)OCC(F)(F)F)C(F)(F)F: N[C-](C(=O)OCC(F)(F)F)C(F)(F)F | 50.6
[NH]C(C(=O)OCC(F)(F)F)C(F)(F)F: [NH-]C(C(=O)OCC(F)(F)F)C(F)(F)F | 51.3
[CH2]S(=O)(=O)CC(=O)C=CCCl: [CH2-]S(=O)(=O)CC(=O)C=CCCl | 61.1
CS(=O)(=O)[CH]C(=O)C=CCCl: CS(=O)(=O)[CH-]C(=O)C=CCCl | 80.1